**Conformers of C[S@@](=O)/C(=C/N)C1CC1, calculated (gas phase, atoms numbered as in the SMILES, hydrogens last, from a machine-learned potential, ±0.1 kcal/mol)**

conformer  shape                                                    ΔE (kcal/mol)
1          C1-S2-C4-C5 131°; C4-C5-N6-H14 -18°; S2-C4-C7-C8 -46°    0.00
2          C1-S2-C4-C5 -113°; C4-C5-N6-H14 157°; S2-C4-C7-C8 -150°  1.76
3          C1-S2-C4-C5 -110°; C4-C5-N6-H14 -162°; S2-C4-C7-C8 150°  3.98